# Geometry and vibrations, calculated (isolated molecules, Å, at the energy minimum)

## CC(=O)OCOc1cccc([N+](=O)[O-])c1, C9H9NO5

24
C9H9NO5
H -2.12 0.61 -3.64
H 2.76 -1.84 0.98
N -2.84 -1.75 0.24
C 2.83 0.27 1.24
O 1.48 0.37 1.46
C -0.43 0.91 -0.72
H -0.00 1.69 1.70
O -3.75 -2.36 -0.30
H 1.60 2.42 1.29
O 3.50 1.18 0.85
H -0.26 1.89 -2.61
C -1.84 0.42 -2.62
C -2.53 -0.53 -1.88
O -2.48 -1.91 1.39
H 4.37 -1.18 1.39
C 0.90 1.61 1.10
O 0.61 1.67 -0.26
C -0.80 1.14 -2.05
C 3.30 -1.11 1.58
H 3.09 -1.32 2.63
C -1.09 -0.04 0.04
C -2.14 -0.74 -0.57
H -3.34 -1.10 -2.29
H -0.82 -0.28 1.05

Vibrational wavenumbers, cm⁻¹: 30, 39, 47, 52, 84, 117, 140, 173, 228, 258, 347, 356, 397, 441, 462, 502, 542, 555, 590, 623, 678, 686, 698, 752, 815, 816, 847, 898, 931, 934, 1000, 1004, 1016, 1063, 1074, 1090, 1103, 1127, 1174, 1185, 1240, 1278, 1314, 1338, 1364, 1384, 1409, 1449, 1479, 1480, 1487, 1512, 1525, 1593, 1635, 1671, 1827, 3068, 3089, 3142, 3180, 3186, 3202, 3216, 3244, 3253
Zero-point energy: 469.2 kJ/mol
Entropy at 298.15 K (vibrations below 60 cm^-1 counted as 60): 496.3 J/(mol K)
Rotational constants (GHz): 1.006, 0.347, 0.282

## CC(=O)Oc1cccc(OCC2CC2)c1, C12H14O3

29
C12H14O3
H 3.76 4.46 1.31
H 2.49 5.04 0.25
H -5.07 -1.03 0.32
C -1.78 -1.79 -0.48
C 0.50 0.94 0.21
C 2.30 -1.17 0.31
H -3.76 -1.71 1.39
C 0.95 -1.43 0.07
O 3.59 2.50 -1.11
H -3.63 -3.75 -0.06
C 3.41 4.46 0.29
H 4.15 4.89 -0.37
H 0.62 -2.44 -0.07
C 0.05 -0.36 0.02
O 2.23 2.48 0.70
C -3.24 -1.68 -0.76
O -1.29 -0.49 -0.20
H 3.81 0.33 0.67
H 2.99 -1.99 0.34
C 1.84 1.16 0.45
H -0.20 1.77 0.18
H -3.50 -1.08 -1.62
C -4.11 -2.87 -0.47
H -1.25 -2.21 -1.34
H -4.93 -3.07 -1.14
C -4.19 -1.65 0.40
C 2.76 0.12 0.50
C 3.12 3.05 -0.15
H -1.61 -2.45 0.38

Vibrational wavenumbers, cm⁻¹: 19, 36, 51, 58, 83, 106, 113, 141, 242, 248, 254, 280, 337, 393, 411, 465, 507, 533, 588, 603, 617, 684, 700, 766, 781, 789, 828, 854, 868, 876, 909, 937, 957, 978, 983, 1015, 1032, 1048, 1056, 1070, 1075, 1084, 1111, 1136, 1168, 1194, 1202, 1207, 1228, 1252, 1286, 1294, 1321, 1347, 1380, 1408, 1450, 1476, 1481, 1487, 1495, 1516, 1522, 1528, 1639, 1662, 1823, 3000, 3050, 3068, 3143, 3146, 3152, 3179, 3184, 3194, 3218, 3223, 3228, 3234, 3247
Zero-point energy: 623.6 kJ/mol
Entropy at 298.15 K (vibrations below 60 cm^-1 counted as 60): 512.4 J/(mol K)
Rotational constants (GHz): 1.693, 0.227, 0.209

## CC(=O)Oc1cccc(OCC=O)c1, C10H10O4

24
C10H10O4
O -0.37 -0.21 2.61
H -3.00 -1.89 2.64
O 0.91 1.64 -1.73
C 1.68 -0.56 -1.85
C -1.03 -1.16 2.31
C 0.80 -2.28 -0.41
C 1.66 -1.87 -1.42
H -2.17 -1.26 4.09
C 0.40 3.94 -1.77
C 0.08 2.61 -1.12
O -0.21 4.95 -1.51
H 0.28 2.69 -0.05
H 2.35 -0.22 -2.63
C -2.06 -1.83 3.17
H 1.23 3.92 -2.50
C 0.82 0.37 -1.26
H 2.33 -2.59 -1.88
C -0.04 -1.35 0.16
O -0.94 -1.81 1.11
H -0.98 2.39 -1.27
H -1.73 -2.84 3.40
H -0.73 0.68 0.22
H 0.77 -3.31 -0.06
C -0.06 -0.02 -0.25

Vibrational wavenumbers, cm⁻¹: 29, 45, 55, 67, 75, 93, 128, 137, 242, 272, 276, 330, 349, 434, 461, 535, 572, 586, 596, 611, 682, 697, 762, 770, 796, 854, 891, 925, 981, 986, 1017, 1036, 1070, 1076, 1091, 1111, 1111, 1169, 1199, 1249, 1255, 1300, 1316, 1355, 1364, 1409, 1417, 1480, 1481, 1487, 1489, 1532, 1646, 1659, 1793, 1822, 2963, 3019, 3068, 3070, 3143, 3185, 3196, 3214, 3221, 3246
Zero-point energy: 481.5 kJ/mol
Entropy at 298.15 K (vibrations below 60 cm^-1 counted as 60): 499.3 J/(mol K)
Rotational constants (GHz): 0.984, 0.386, 0.287

## CC(=O)Oc1cccc(OCCl)c1, C9H9ClO3

22
C9H9ClO3
H 1.24 -3.32 1.11
C 0.85 0.22 -0.32
C -0.03 2.43 -0.33
H -0.64 4.42 -0.69
C -0.29 -0.52 -0.03
H -1.26 -0.10 -0.24
C 2.26 -1.56 0.39
C 2.12 -0.27 -0.12
H -0.35 3.46 -2.16
H -3.06 -2.76 1.43
H -2.46 -1.07 1.27
Cl -3.17 -1.98 -0.78
H 3.25 -1.97 0.55
H 2.98 0.34 -0.38
O -0.62 2.26 0.70
C -0.00 3.68 -1.15
O -1.16 -2.61 0.85
C 1.15 -2.32 0.70
C -2.44 -2.08 0.86
H 1.02 4.05 -1.23
O 0.74 1.47 -0.93
C -0.12 -1.79 0.50

Vibrational wavenumbers, cm⁻¹: 32, 48, 57, 81, 98, 106, 209, 249, 272, 326, 344, 413, 464, 496, 536, 575, 586, 610, 681, 695, 712, 750, 795, 858, 892, 920, 964, 986, 1019, 1025, 1040, 1071, 1095, 1116, 1169, 1191, 1250, 1280, 1293, 1320, 1350, 1376, 1410, 1480, 1481, 1487, 1511, 1531, 1648, 1659, 1821, 3068, 3090, 3143, 3185, 3189, 3198, 3215, 3222, 3243
Zero-point energy: 436.2 kJ/mol
Entropy at 298.15 K (vibrations below 60 cm^-1 counted as 60): 472.5 J/(mol K)
Rotational constants (GHz): 0.896, 0.484, 0.345

## CC(=O)Oc1cccc(OCF)c1, C9H9FO3

22
C9H9FO3
C -0.75 -1.22 3.57
H -0.38 -0.33 4.06
H -2.75 0.71 -2.54
H 3.65 0.48 -2.34
C -2.03 0.29 -0.57
H -0.49 1.07 -3.50
F 3.20 1.35 -0.60
C 0.38 0.41 -0.30
O 0.21 -1.92 1.48
C -1.88 0.62 -1.92
H 2.69 -0.50 -1.16
H -3.00 0.13 -0.13
C -0.46 -1.15 2.11
H 1.24 0.36 0.35
O 1.71 0.92 -2.27
H -1.83 -1.26 3.73
C 2.84 0.48 -1.61
C 0.50 0.71 -1.65
H -0.28 -2.11 3.99
O -1.07 -0.06 1.57
C -0.62 0.83 -2.46
C -0.89 0.19 0.21

Vibrational wavenumbers, cm⁻¹: 29, 53, 64, 86, 94, 124, 206, 263, 275, 327, 374, 430, 466, 528, 535, 587, 610, 630, 683, 697, 752, 798, 864, 894, 924, 968, 987, 1020, 1034, 1037, 1071, 1095, 1130, 1170, 1180, 1208, 1250, 1296, 1303, 1327, 1354, 1410, 1452, 1480, 1485, 1487, 1530, 1538, 1649, 1660, 1823, 3067, 3068, 3143, 3162, 3184, 3198, 3215, 3222, 3240
Zero-point energy: 441.0 kJ/mol
Entropy at 298.15 K (vibrations below 60 cm^-1 counted as 60): 464.2 J/(mol K)
Rotational constants (GHz): 1.111, 0.559, 0.402

## CC(=O)Oc1cccc(OCN(C)C)c1, C11H15NO3

30
C11H15NO3
C -0.59 0.68 -0.22
H 4.08 -2.95 -0.95
H -1.66 -2.21 -1.61
H 1.37 -0.63 1.12
H -1.39 4.82 2.51
O -1.80 2.76 0.00
H -3.72 -0.86 -1.88
N 2.68 -1.92 0.20
C -1.76 1.42 -0.37
H 0.27 1.14 0.25
H 2.47 -2.89 -1.69
C 1.67 -0.93 0.12
C -1.70 -1.19 -1.27
C -0.57 -0.63 -0.67
H 1.91 -2.73 1.97
O -1.22 2.29 2.14
H -0.95 5.07 0.80
C -2.89 0.89 -0.96
H -3.78 1.50 -1.06
H 3.16 -3.69 1.18
H 3.49 -1.44 -1.66
C 2.29 -3.07 1.01
H -2.64 4.89 1.24
C -2.85 -0.43 -1.41
C -1.52 3.08 1.29
C -1.63 4.56 1.48
H 1.51 -3.68 0.53
H 2.05 -0.08 -0.44
C 3.20 -2.33 -1.10
O 0.51 -1.45 -0.57

Vibrational wavenumbers, cm⁻¹: 25, 38, 45, 55, 79, 96, 128, 157, 190, 232, 248, 251, 273, 324, 362, 398, 439, 456, 465, 513, 535, 587, 609, 629, 685, 699, 773, 796, 850, 871, 887, 928, 969, 984, 994, 1019, 1037, 1063, 1071, 1078, 1096, 1116, 1125, 1165, 1185, 1199, 1236, 1253, 1294, 1312, 1351, 1361, 1370, 1409, 1418, 1445, 1471, 1479, 1480, 1487, 1489, 1502, 1514, 1523, 1528, 1534, 1641, 1660, 1821, 2995, 2997, 3027, 3067, 3083, 3085, 3086, 3124, 3126, 3142, 3184, 3193, 3211, 3220, 3242
Zero-point energy: 652.5 kJ/mol
Entropy at 298.15 K (vibrations below 60 cm^-1 counted as 60): 526.8 J/(mol K)
Rotational constants (GHz): 0.992, 0.305, 0.252